Computed deprotonation enthalpies (gas phase, 298.15 K, from a machine-learned potential, ±2 kJ/mol):

O=Cc1coc(O)n1:

{"ion_formed": "O=Cc1coc([O-])n1", "atom": "O", "deprotonation_enthalpy_kj_per_mol": 1349.7}

O=Cc1nc(C(=O)O)co1:

{"ion_formed": "O=Cc1nc(C(=O)[O-])co1", "atom": "O", "deprotonation_enthalpy_kj_per_mol": 1387.4}

O=Cc1nc(CO)co1:

{"ion_formed": "O=Cc1nc(C[O-])co1", "atom": "O", "deprotonation_enthalpy_kj_per_mol": 1511.3}

O=Cc1nc(O)co1:

{"ion_formed": "O=Cc1nc([O-])co1", "atom": "O", "deprotonation_enthalpy_kj_per_mol": 1409.9}